**Enthalpies of isomers (calculated, isolated molecules, 298.15 K)**

C8H9FO3S (±0.02 eV)

| isomer | relative enthalpy (eV) |
| --- | --- |
| CS(=O)(=O)COc1cccc(F)c1 | 0.740 |
| COS(=O)(=O)c1cccc(CF)c1 | 0.412 |
| COc1cccc(S(=O)(=O)CF)c1 | 1.015 |
| CS(=O)(=O)c1cc(F)cc(CO)c1 | 0.419 |
| O=C(OCCF)OCc1cccs1 | 0.000 |

C8H11N3O5S (±0.012 eV)

| isomer | relative enthalpy (eV) |
| --- | --- |
| C[C@H]1[C@H]([C@@H](O)c2cnon2)[C@]1(C=O)S(N)(=O)=O | 0.054 |
| C[C@H]1[C@@H]([C@H](O)c2cnon2)[C@]1(C=O)S(N)(=O)=O | 0.119 |
| C[C@H]1[C@H]([C@H](O)c2cnon2)[C@@]1(C=O)S(N)(=O)=O | 0.000 |
| C[C@H]1[C@H]([C@H](O)c2cnon2)[C@]1(C=O)S(N)(=O)=O | 0.049 |

C8H12N2O (±0.009 eV)

| isomer | relative enthalpy (eV) |
| --- | --- |
| N#C[C@H]1C[C@H]2CCOC[C@@H]2N1 | 0.061 |
| N#C[C@H]1C[C@H]2CCOC[C@H]2N1 | 0.040 |
| N#C[C@H]1C[C@@H]2CCOC[C@H]2N1 | 0.080 |
| N#C[C@H]1C[C@@H]2CCOC[C@@H]2N1 | 0.000 |

C4H8ClN3 (±0.016 eV)

| isomer | relative enthalpy (eV) |
| --- | --- |
| N#CC(N)(N)CCCl | 0.000 |
| N#C[C@](N)(Cl)CCN | 0.126 |